Geometry, computed (isolated molecules, Å, at the energy minimum)

O/N=C/[C@@H]1CN[C@H]2SCCC[C@@H]2C1, C9H16N2OS

Rotational constants (GHz): 1.815, 0.334, 0.294

29
C9H16N2OS
C 1.35 -1.75 -0.25
H -0.75 -4.48 -0.70
H 1.07 0.62 1.05
N -1.88 0.24 -0.35
H 1.44 -1.81 0.84
C -0.08 1.86 -0.27
H 1.65 -3.86 -0.51
C 0.92 -3.10 -0.80
C 0.91 0.72 -0.03
S -1.74 -2.35 -0.80
C -0.45 -3.52 -0.29
H 0.90 -3.07 -1.89
C -1.44 1.47 0.30
O 0.51 4.93 1.56
H -0.92 -1.06 1.04
H -0.20 1.98 -1.35
C -1.00 -0.88 -0.05
C 0.40 -0.61 -0.59
H -2.17 2.25 0.11
N -0.20 3.78 1.18
H -1.35 1.36 1.39
C 0.45 3.13 0.29
H -0.08 5.32 2.21
H 2.35 -1.50 -0.62
H 1.41 3.50 -0.06
H 1.88 0.95 -0.48
H -2.82 0.01 -0.04
H 0.30 -0.52 -1.68
H -0.45 -3.60 0.80

O/N=C\[C@@H]1CN[C@@H]2SCCC[C@@H]2C1, C9H16N2OS

Rotational constants (GHz): 1.523, 0.403, 0.370

29
C9H16N2OS
C 1.12 -0.56 -0.87
N 0.16 -1.56 -1.26
C 0.43 0.79 -0.68
H 0.62 -2.43 -1.45
C -0.73 0.67 0.31
C -2.81 -0.61 0.86
H -5.04 -1.71 -0.76
H -0.00 1.03 -1.66
H 2.90 2.52 1.09
N -3.97 -1.07 0.63
H 3.69 0.24 1.70
C 2.24 1.66 0.93
H 1.60 1.59 1.81
H -1.60 -2.51 -0.70
H 2.09 2.05 -1.17
H 3.75 0.47 -0.05
O -4.12 -1.43 -0.73
C 3.08 0.40 0.81
H -2.65 -0.34 1.89
H 0.85 2.84 -0.22
S 2.05 -1.08 0.64
H -0.35 0.44 1.31
H -0.57 -2.08 0.68
C -0.93 -1.75 -0.30
H -1.26 1.62 0.37
C 1.41 1.91 -0.32
H 1.86 -0.47 -1.66
H -2.13 -0.18 -1.10
C -1.69 -0.44 -0.13

O/N=C/[C@@H]1CNCC[C@H]1OC(F)(F)F, C7H11F3N2O2

Rotational constants (GHz): 0.713, 0.591, 0.354

25
C7H11F3N2O2
C 0.01 -1.50 -1.20
O -0.72 0.78 -1.56
H 0.46 -1.56 -2.19
N -1.33 2.06 1.69
F 0.81 0.93 -3.17
H 0.67 1.92 1.25
H -1.03 -1.79 -1.27
O -0.97 3.33 2.16
C 0.08 -0.07 -0.70
C -0.47 0.06 0.72
H 1.32 -0.63 1.69
H -0.16 -0.90 2.62
H -1.53 -0.20 0.70
C -0.31 1.45 1.24
H -1.81 3.70 2.43
C 0.73 -2.42 -0.22
H 0.65 -3.45 -0.55
H 0.51 -2.96 1.73
H 1.11 0.29 -0.71
F 0.72 2.48 -1.69
C -0.03 1.59 -2.36
H 1.80 -2.16 -0.21
F -0.88 2.26 -3.12
N 0.12 -2.29 1.09
C 0.27 -0.94 1.62

O/N=C/[C@@H]1CNCOC1, C5H10N2O2

Rotational constants (GHz): 2.819, 1.139, 1.070

19
C5H10N2O2
H 1.87 0.12 0.97
N -0.73 1.79 0.91
H -1.56 -1.50 -1.95
H 0.19 -1.85 -1.96
C 0.87 0.03 0.54
C -0.07 0.81 1.39
H 1.75 0.01 -1.42
H 0.35 -1.82 1.58
H -1.08 0.68 -1.30
O -0.72 -1.69 -0.13
N -0.31 0.12 -1.65
H -0.21 0.53 2.43
H 1.30 -2.04 0.10
C 0.49 -1.46 0.56
H 1.04 1.56 -0.99
H -1.97 3.09 1.42
C 0.90 0.49 -0.92
O -1.53 2.38 1.90
C -0.61 -1.27 -1.49

O/N=C/[C@@H]1CNCc2occc21, C8H10N2O2

Rotational constants (GHz): 1.535, 0.662, 0.482

22
C8H10N2O2
N -1.59 -0.38 2.57
H -2.53 0.50 -0.62
C 1.18 0.25 -1.20
C -1.51 0.18 -0.81
H 2.04 -0.14 1.94
H -1.54 -0.87 -1.10
H 0.76 1.22 -3.05
C 0.78 0.19 0.09
O -1.90 -1.52 3.34
H 4.04 -0.25 0.08
C 0.32 0.48 -2.39
H -2.27 -1.13 4.14
C -0.67 0.32 0.47
C 1.96 -0.03 0.87
N -1.00 0.93 -1.96
O 2.53 0.08 -1.29
C -1.07 -0.72 1.46
H -0.95 1.91 -1.72
H -0.91 -1.77 1.22
H -0.86 1.30 0.93
H 0.21 -0.44 -2.96
C 2.98 -0.10 -0.02